## Proton affinities (calculated, isolated molecules, 298.15 K, ±0.5 kcal/mol)

### CC(C)c1cc(CN)cc(C(=O)O)c1

| ion formed | atom | proton affinity (kcal/mol) |
| --- | --- | --- |
| CC(C)c1cc(C[NH3+])cc(C(=O)O)c1 | N | 220.2 |
| CC(C)c1cc(CN)cc(C(O)=[OH+])c1 | O | 205.0 |

### CC(=O)c1cncc(F)c1

| ion formed | atom | proton affinity (kcal/mol) |
| --- | --- | --- |
| CC(=O)c1c[nH+]cc(F)c1 | N | 213.3 |
| CC(=[OH+])c1cncc(F)c1 | O | 195.0 |

### CN(C)CC(=O)NO

| ion formed | atom | proton affinity (kcal/mol) |
| --- | --- | --- |
| C[NH+](C)CC(=O)NO | N | 226.3 |

### NC(C(=O)OCBr)[N+](=O)[O-]

| ion formed | atom | proton affinity (kcal/mol) |
| --- | --- | --- |
| [NH3+]C(C(=O)OCBr)[N+](=O)[O-] | N | 196.8 |
| NC(C(=[OH+])OCBr)[N+](=O)[O-] | O | 187.3 |

### c1cnc2c(c1)CCCN2

| ion formed | atom | proton affinity (kcal/mol) |
| --- | --- | --- |
| c1c[nH+]c2c(c1)CCCN2 | N | 233.1 |
| c1cnc2c(c1)CCC[NH2+]2 | N | 218.8 |

### CC(C)OC(=O)CC#N

| ion formed | atom | proton affinity (kcal/mol) |
| --- | --- | --- |
| CC(C)OC(=[OH+])CC#N | O | 192.4 |
| CC(C)OC(=O)CC#[NH+] | N | 190.1 |
| CC(C)[OH+]C(=O)CC#N | O | 175.4 |

### CSCCCCOO

| ion formed | atom | proton affinity (kcal/mol) |
| --- | --- | --- |
| C[SH+]CCCCOO | S | 205.2 |

### Cc1cc(CCO)on1

| ion formed | atom | proton affinity (kcal/mol) |
| --- | --- | --- |
| Cc1cc(CCO)o[nH+]1 | N | 215.8 |
| Cc1cc(CC[OH2+])on1 | O | 194.9 |

### COP(C)(=O)OCB(O)O

| ion formed | atom | proton affinity (kcal/mol) |
| --- | --- | --- |
| COP(C)(=[OH+])OCB(O)O | O | 203.7 |
| COP(C)(=O)OCB(O)[OH2+] | O | 185.2 |
| COP(C)(=O)[OH+]CB(O)O | O | 181.9 |
| C[OH+]P(C)(=O)OCB(O)O | O | 180.3 |

### CCCC(N)CC=O

| ion formed | atom | proton affinity (kcal/mol) |
| --- | --- | --- |
| CCCC([NH3+])CC=O | N | 226.8 |

### CC(=O)NC1CC(C(C)(C)C)C(=O)O1

| ion formed | atom | proton affinity (kcal/mol) |
| --- | --- | --- |
| CC(=[OH+])NC1CC(C(C)(C)C)C(=O)O1 | O | 212.7 |
| CC(=O)NC1CC(C(C)(C)C)C(=[OH+])O1 | O | 211.2 |